Interaction energies (computed, isolated molecules, molecules kept rigid in the shapes that they have in contact, zero with the same shapes far apart, machine-learned potential, ±0.1 kcal/mol)

C#CC[C@@H](O)S and ethanol, CCO, S···H:

distance (Å)	interaction energy (kcal/mol)
2.14	-4.8
2.34	-8.5
2.54	-9.3
2.74	-8.8
2.94	-7.7
3.24	-5.8
3.54	-4.1
4.04	-2.2
4.54	-1.2
5.54	-0.4
6.54	-0.1
8.54	0.0

sulfur dioxide, O=S=O and isobutane, CC(C)C, S···C:

distance (Å)	interaction energy (kcal/mol)
3.18	-0.8
3.38	-1.8
3.58	-2.0
3.78	-1.8
3.98	-1.6
4.28	-1.2
4.58	-0.8
5.08	-0.5
5.58	-0.3
6.58	-0.1
7.58	0.0
9.58	0.0

O[C@@H](F)CCF and dimethyl ether, COC, H···O:

distance (Å)	interaction energy (kcal/mol)
1.39	-1.9
1.59	-7.9
1.79	-9.2
1.99	-8.6
2.19	-7.3
2.49	-5.4
2.79	-3.9
3.29	-2.3
3.79	-1.4
4.79	-0.6
5.79	-0.3
7.79	-0.1

COC[P@@H]C and OC=O, O···H:

distance (Å)	interaction energy (kcal/mol)
1.32	-2.1
1.52	-9.6
1.72	-11.2
1.92	-10.4
2.12	-8.9
2.42	-6.5
2.72	-4.7
3.22	-2.7
3.72	-1.6
4.72	-0.7
5.72	-0.3
7.72	-0.1

O=C(O)N(O)[SiH3] and ethylene oxide, C1CO1, H···O:

distance (Å)	interaction energy (kcal/mol)
1.28	-2.4
1.48	-11.3
1.68	-13.2
1.88	-12.3
2.08	-10.5
2.38	-7.7
2.68	-5.5
3.18	-3.2
3.68	-2.0
4.68	-0.9
5.68	-0.4
7.68	-0.2

FC/C=C/Cl and methylamine, CN, Cl···C:

distance (Å)	interaction energy (kcal/mol)
3.60	-2.1
3.80	-3.9
4.00	-4.3
4.20	-4.1
4.40	-3.6
4.70	-2.9
5.00	-2.2
5.50	-1.4
6.00	-0.9
7.00	-0.5
8.00	-0.3
10.00	-0.1